**Heats of reaction, computed (isolated molecules, 298.15 K, ±3 kJ/mol)**

reaction	type	heat of reaction (kJ/mol)	ΔG (kJ/mol)	log10 K
C#Cc1cnccn1 + O[N+](=O)[O-] -> C#Cc1cnc([N+](=O)[O-])cn1 + O	nitration of the aromatic ring with nitric acid	-107.8	-102.9	18.0
C=Cc1cnc(-c2ccccc2)cn1 + C=CC=C -> C1=CCC(c2cnc(-c3ccccc3)cn2)CC1	Diels-Alder reaction with 1,3-butadiene	-159.0	-96.8	17.0
C=Cc1cnc(Br)cn1 + [H][H] -> CCc1cnc(Br)cn1	hydrogenation of the C=C bond	-119.8	-85.0	14.9